Computed vibrations (isolated molecules, harmonic)

**C1C[C@H]2N[C@H](OCn3nnc4c3CCS4)O[C@H]2C1, C11H16N4O2S**

Vibrational wavenumbers, cm⁻¹: 18, 30, 38, 70, 80, 133, 151, 189, 220, 228, 242, 299, 322, 382, 391, 436, 476, 504, 533, 557, 588, 634, 653, 674, 698, 717, 724, 806, 809, 814, 823, 867, 872, 905, 930, 931, 948, 962, 976, 998, 1007, 1035, 1056, 1068, 1071, 1092, 1118, 1151, 1156, 1157, 1179, 1191, 1206, 1207, 1240, 1244, 1252, 1298, 1302, 1308, 1321, 1325, 1332, 1338, 1344, 1349, 1367, 1377, 1385, 1413, 1418, 1446, 1478, 1478, 1488, 1491, 1502, 1506, 1534, 1593, 3031, 3038, 3049, 3055, 3063, 3067, 3072, 3078, 3083, 3101, 3112, 3118, 3126, 3130, 3142, 3570
Zero-point energy: 737.4 kJ/mol
Entropy at 298.15 K (vibrations below 60 cm^-1 counted as 60): 521.2 J/(mol K)
Rotational constants (GHz): 0.649, 0.277, 0.250

**C1C[C@H]2N[C@H](OCn3nnc4c3CCS4)O[C@@H]2C1, C11H16N4O2S**

Vibrational wavenumbers, cm⁻¹: 21, 35, 61, 72, 118, 140, 150, 155, 218, 247, 248, 303, 323, 359, 396, 430, 459, 481, 535, 556, 608, 615, 638, 665, 675, 690, 718, 763, 765, 788, 855, 869, 876, 897, 946, 959, 964, 967, 991, 1006, 1015, 1027, 1054, 1065, 1101, 1112, 1157, 1159, 1169, 1174, 1180, 1184, 1205, 1213, 1245, 1259, 1262, 1270, 1299, 1303, 1314, 1323, 1330, 1331, 1352, 1368, 1384, 1394, 1418, 1430, 1437, 1448, 1479, 1490, 1493, 1494, 1509, 1524, 1530, 1592, 2984, 3018, 3054, 3062, 3066, 3070, 3071, 3072, 3080, 3102, 3114, 3126, 3138, 3141, 3149, 3540
Zero-point energy: 738.4 kJ/mol
Entropy at 298.15 K (vibrations below 60 cm^-1 counted as 60): 518.4 J/(mol K)
Rotational constants (GHz): 0.618, 0.321, 0.268

**C1C[C@H]2N[C@@H](OCn3nnc4c3CCS4)O[C@H]2C1, C11H16N4O2S**

Vibrational wavenumbers, cm⁻¹: 30, 44, 56, 76, 96, 130, 158, 199, 227, 234, 261, 304, 356, 386, 407, 429, 478, 493, 532, 544, 560, 594, 666, 672, 699, 709, 723, 748, 788, 807, 840, 872, 889, 909, 929, 933, 953, 966, 996, 1007, 1015, 1023, 1053, 1065, 1087, 1097, 1117, 1155, 1160, 1163, 1180, 1198, 1209, 1212, 1245, 1249, 1260, 1296, 1305, 1314, 1324, 1327, 1333, 1346, 1348, 1356, 1371, 1379, 1397, 1407, 1428, 1449, 1476, 1486, 1489, 1489, 1498, 1512, 1530, 1595, 3035, 3039, 3045, 3049, 3058, 3065, 3070, 3072, 3092, 3112, 3116, 3122, 3129, 3143, 3151, 3562
Zero-point energy: 738.7 kJ/mol
Entropy at 298.15 K (vibrations below 60 cm^-1 counted as 60): 516.2 J/(mol K)
Rotational constants (GHz): 0.692, 0.291, 0.278

**C1C[C@H]2N[C@@H](OCn3nnc4c3CCS4)O[C@@H]2C1, C11H16N4O2S**

Vibrational wavenumbers, cm⁻¹: 23, 48, 57, 74, 116, 137, 150, 156, 223, 256, 280, 303, 320, 378, 400, 447, 473, 500, 505, 528, 599, 629, 646, 652, 670, 696, 702, 729, 766, 802, 858, 874, 876, 902, 957, 960, 964, 965, 989, 1007, 1014, 1038, 1055, 1072, 1073, 1124, 1154, 1159, 1168, 1179, 1184, 1186, 1207, 1213, 1228, 1251, 1262, 1271, 1288, 1304, 1313, 1326, 1331, 1335, 1347, 1368, 1388, 1413, 1425, 1436, 1447, 1452, 1476, 1488, 1494, 1498, 1510, 1525, 1534, 1598, 2962, 3039, 3053, 3067, 3070, 3071, 3077, 3080, 3091, 3115, 3126, 3127, 3138, 3143, 3155, 3565
Zero-point energy: 739.5 kJ/mol
Entropy at 298.15 K (vibrations below 60 cm^-1 counted as 60): 516.7 J/(mol K)
Rotational constants (GHz): 0.606, 0.331, 0.285

**OB(O)CO[C@H]1Cc2cnccc2O1, C8H10BNO4**

Vibrational wavenumbers, cm⁻¹: 22, 37, 65, 109, 144, 180, 243, 271, 298, 383, 402, 440, 457, 506, 543, 569, 588, 594, 637, 648, 747, 772, 807, 825, 841, 876, 894, 916, 943, 964, 987, 1017, 1037, 1046, 1061, 1068, 1135, 1178, 1194, 1224, 1246, 1262, 1278, 1292, 1306, 1349, 1379, 1399, 1430, 1459, 1472, 1480, 1490, 1522, 1634, 1660, 3015, 3066, 3068, 3080, 3131, 3172, 3177, 3223, 3830, 3860
Zero-point energy: 490.2 kJ/mol
Entropy at 298.15 K (vibrations below 60 cm^-1 counted as 60): 458.9 J/(mol K)
Rotational constants (GHz): 1.552, 0.333, 0.327

**C[S@](=O)C[C@@H](C(=O)O)[C@@H]1CO1, C6H10O4S**

Vibrational wavenumbers, cm⁻¹: 57, 67, 85, 105, 170, 184, 205, 214, 263, 306, 350, 365, 445, 460, 510, 655, 678, 716, 758, 835, 851, 877, 884, 934, 958, 963, 1016, 1062, 1071, 1103, 1142, 1165, 1177, 1209, 1218, 1247, 1286, 1337, 1345, 1359, 1450, 1450, 1461, 1463, 1470, 1538, 1821, 3050, 3052, 3063, 3119, 3123, 3156, 3164, 3166, 3218, 3368
Zero-point energy: 429.2 kJ/mol
Entropy at 298.15 K (vibrations below 60 cm^-1 counted as 60): 448.9 J/(mol K)
Rotational constants (GHz): 1.201, 0.836, 0.553